Conformers (calculated, isolated molecules, atoms numbered as in the SMILES, hydrogens last, machine-learned potential, ±0.4 kJ/mol)

**CC(=O)N[C@]12CCCC[C@@]13OCC[C@H]3[C@H](Sc1ncncn1)OC2**

| conformer | shape | energy above the lowest (kJ/mol) |
| --- | --- | --- |
| 1 | C1-C2-N4-C5 -165°; C2-N4-C5-C6 -56°; C14-C15-S16-C17 -64°; C15-S16-C17-N18 2°; N4 on C5 axial; C24 on C5 equatorial; O11 on C10 axial; C14 on C10 equatorial; N4 on C5 axial; C6 on C5 equatorial; C9 on C10 equatorial; O11 on C10 axial; C13 on C14 equatorial; S16 on C15 equatorial | 0.00 |
| 2 | C1-C2-N4-C5 -167°; C2-N4-C5-C6 -63°; C14-C15-S16-C17 159°; C15-S16-C17-N18 175°; N4 on C5 axial; C24 on C5 equatorial; O11 on C10 axial; C14 on C10 equatorial; N4 on C5 axial; C6 on C5 equatorial; C9 on C10 equatorial; O11 on C10 axial; C13 on C14 equatorial; S16 on C15 equatorial | 1.63 |
| 3 | C1-C2-N4-C5 -171°; C2-N4-C5-C6 -61°; C14-C15-S16-C17 160°; C15-S16-C17-N18 173°; N4 on C5 axial; C24 on C5 equatorial; O11 on C10 axial; C14 on C10 equatorial; N4 on C5 axial; C6 on C5 equatorial; C9 on C10 equatorial; O11 on C10 axial; C13 on C14 equatorial; S16 on C15 equatorial | 2.42 |
| 4 | C1-C2-N4-C5 -169°; C2-N4-C5-C6 -63°; C14-C15-S16-C17 116°; C15-S16-C17-N18 176°; N4 on C5 axial; C24 on C5 equatorial; O11 on C10 axial; C14 on C10 equatorial; N4 on C5 axial; C6 on C5 equatorial; C9 on C10 equatorial; O11 on C10 axial; C13 on C14 equatorial; S16 on C15 equatorial | 6.03 |
| 5 | C1-C2-N4-C5 18°; C2-N4-C5-C6 -52°; C14-C15-S16-C17 -67°; C15-S16-C17-N18 -175°; N4 on C5 axial; C24 on C5 equatorial; O11 on C10 axial; C14 on C10 equatorial; N4 on C5 axial; C6 on C5 equatorial; C9 on C10 equatorial; O11 on C10 axial; C13 on C14 equatorial; S16 on C15 equatorial; hydrogen bond N4-H···N22 2.17 Å | 12.29 |

**CC(=O)N[C@]12CCCC[C@@]13OCC[C@H]3[C@@H](Sc1ncncn1)OC2**

| conformer | shape | energy above the lowest (kJ/mol) |
| --- | --- | --- |
| 1 | C1-C2-N4-C5 -167°; C2-N4-C5-C6 -63°; C14-C15-S16-C17 -151°; C15-S16-C17-N18 -174°; N4 on C5 axial; C24 on C5 equatorial; O11 on C10 axial; C14 on C10 equatorial; N4 on C5 axial; C6 on C5 equatorial; C9 on C10 equatorial; O11 on C10 axial; C13 on C14 equatorial; S16 on C15 axial | 0.00 |
| 2 | C1-C2-N4-C5 -169°; C2-N4-C5-C6 -63°; C14-C15-S16-C17 -107°; C15-S16-C17-N18 -172°; N4 on C5 axial; C24 on C5 equatorial; O11 on C10 axial; C14 on C10 equatorial; N4 on C5 axial; C6 on C5 equatorial; C9 on C10 equatorial; O11 on C10 axial; C13 on C14 equatorial; S16 on C15 axial | 2.83 |
| 3 | C1-C2-N4-C5 -180°; C2-N4-C5-C6 -62°; C14-C15-S16-C17 -162°; C15-S16-C17-N18 5° | 5.19 |
| 4 | C1-C2-N4-C5 -177°; C2-N4-C5-C6 -61°; C14-C15-S16-C17 -79°; C15-S16-C17-N18 -178° | 8.65 |
| 5 | C1-C2-N4-C5 -177°; C2-N4-C5-C6 136°; C14-C15-S16-C17 -162°; C15-S16-C17-N18 -177° | 19.05 |

**CC(C)(C)C(CO)CO**

| conformer | shape | energy above the lowest (kJ/mol) |
| --- | --- | --- |
| 1 | C1-C2-C5-C6 -71°; C2-C5-C6-O7 154°; C5-C6-O7-H22 56°; C2-C5-C8-O9 176°; C5-C8-O9-H25 -177°; hydrogen bond O7-H···O9 1.98 Å | 0.00 |
| 2 | C1-C2-C5-C6 48°; C2-C5-C6-O7 -83°; C5-C6-O7-H22 -173°; C2-C5-C8-O9 56°; C5-C8-O9-H25 56°; hydrogen bond O9-H···O7 1.99 Å | 2.41 |
| 3 | C1-C2-C5-C6 60°; C2-C5-C6-O7 163°; C5-C6-O7-H22 53°; C2-C5-C8-O9 -174°; C5-C8-O9-H25 71°; hydrogen bond O7-H···O9 1.98 Å | 2.49 |
| 4 | C1-C2-C5-C6 39°; C2-C5-C6-O7 61°; C5-C6-O7-H22 167°; C2-C5-C8-O9 164°; C5-C8-O9-H25 172° | 5.67 |
| 5 | C1-C2-C5-C6 46°; C2-C5-C6-O7 -84°; C5-C6-O7-H22 -173°; C2-C5-C8-O9 166°; C5-C8-O9-H25 -60° | 10.61 |

**COC(=O)[C@H]1O[C@H]1[C@@H]1CO1**

| conformer | shape | energy above the lowest (kJ/mol) |
| --- | --- | --- |
| 1 | C1-O2-C3-O4 -1°; O2-C3-C5-O6 162°; O6-C7-C8-C9 -113° | 0.00 |
| 2 | C1-O2-C3-O4 0°; O2-C3-C5-O6 168°; O6-C7-C8-C9 -3° | 3.71 |
| 3 | C1-O2-C3-O4 0°; O2-C3-C5-O6 -16°; O6-C7-C8-C9 -113° | 4.42 |
| 4 | C1-O2-C3-O4 7°; O2-C3-C5-O6 23°; O6-C7-C8-C9 129° | 5.10 |

18
COC(=O)[C@H]1O[C@H]1[C@@H]1CO1 conformer 1, 0.00 kJ/mol
C 2.411 2.306 -0.150
O 2.127 0.934 0.155
C 0.901 0.722 0.650
O 0.089 1.584 0.855
C 0.700 -0.742 0.882
O -0.368 -1.103 1.745
C -0.503 -1.419 0.366
C -1.571 -0.707 -0.380
C -2.711 -1.468 -0.886
O -1.648 -1.077 -1.759
H 1.705 2.681 -0.885
H 3.419 2.311 -0.547
H 2.346 2.910 0.750
H 1.610 -1.317 0.994
H -0.405 -2.472 0.121
H -1.684 0.348 -0.168
H -2.767 -2.531 -0.686
H -3.651 -0.961 -1.055

18
COC(=O)[C@H]1O[C@H]1[C@@H]1CO1 conformer 2, 3.71 kJ/mol
C 0.814 0.958 2.847
O -0.264 0.976 1.902
C 0.120 0.859 0.623
O 1.260 0.755 0.261
C -1.092 0.867 -0.258
O -0.864 1.024 -1.647
C -1.342 -0.237 -1.202
C -0.431 -1.407 -1.325
C 0.884 -1.282 -1.937
O -0.212 -1.861 -2.661
H 1.360 0.021 2.777
H 0.349 1.061 3.820
H 1.494 1.783 2.654
H -1.940 1.404 0.146
H -2.378 -0.432 -1.457
H -0.612 -2.202 -0.609
H 1.196 -0.308 -2.281
H 1.661 -1.979 -1.653

18
COC(=O)[C@H]1O[C@H]1[C@@H]1CO1 conformer 3, 4.42 kJ/mol
C 0.169 2.057 -2.089
O 0.603 1.103 -1.109
C 0.569 -0.162 -1.533
O 0.219 -0.505 -2.633
C 1.008 -1.155 -0.505
O 1.719 -0.712 0.644
C 0.413 -1.240 0.839
C -0.617 -0.299 1.348
C -1.161 -0.501 2.689
O -1.904 -0.890 1.531
H 0.268 3.025 -1.614
H 0.797 1.994 -2.974
H -0.863 1.865 -2.369
H 1.373 -2.069 -0.957
H 0.377 -2.226 1.291
H -0.615 0.695 0.921
H -0.791 -1.323 3.289
H -1.566 0.344 3.229

18
COC(=O)[C@H]1O[C@H]1[C@@H]1CO1 conformer 4, 5.10 kJ/mol
C -2.166 1.779 0.178
O -1.785 0.398 0.188
C -0.723 0.135 0.936
O -0.172 0.919 1.671
C -0.286 -1.298 0.858
O -0.649 -2.083 -0.267
C 0.730 -1.746 -0.095
C 1.345 -0.843 -1.103
C 2.082 0.349 -0.674
O 0.774 0.450 -1.247
H -2.400 2.116 1.184
H -3.038 1.833 -0.462
H -1.353 2.377 -0.225
H -0.337 -1.803 1.817
H 1.355 -2.584 0.195
H 1.618 -1.316 -2.040
H 2.121 0.589 0.381
H 2.881 0.727 -1.297

**COC(=O)[C@H]1O[C@@H]1[C@H]1CO1**

| conformer | shape | energy above the lowest (kJ/mol) |
| --- | --- | --- |
| 1 | C1-O2-C3-O4 0°; O2-C3-C5-O6 149°; O6-C7-C8-C9 114° | 0.00 |
| 2 | C1-O2-C3-O4 0°; O2-C3-C5-O6 -30°; O6-C7-C8-C9 112° | 1.13 |
| 3 | C1-O2-C3-O4 -1°; O2-C3-C5-O6 150°; O6-C7-C8-C9 -128° | 1.18 |

18
COC(=O)[C@H]1O[C@@H]1[C@H]1CO1 conformer 1, 0.00 kJ/mol
C -1.817 1.238 -2.963
O -1.665 0.424 -1.792
C -0.393 0.145 -1.479
O 0.564 0.516 -2.102
C -0.332 -0.673 -0.228
O 0.763 -1.580 -0.155
C 0.789 -0.439 0.690
C 0.643 -0.710 2.142
C 1.751 -0.438 3.054
O 0.634 0.452 2.968
H -1.397 0.731 -3.826
H -1.312 2.190 -2.826
H -2.885 1.381 -3.080
H -1.275 -1.043 0.153
H 1.514 0.317 0.409
H -0.082 -1.472 2.404
H 2.676 -0.046 2.652
H 1.823 -0.992 3.980

18
COC(=O)[C@H]1O[C@@H]1[C@H]1CO1 conformer 2, 1.13 kJ/mol
C 2.164 1.061 -2.404
O 1.232 0.953 -1.320
C 1.707 0.306 -0.255
O 2.813 -0.166 -0.175
C 0.701 0.188 0.842
O -0.274 1.220 0.967
C -0.714 -0.061 0.537
C -1.570 -0.799 1.499
C -2.980 -1.031 1.197
O -2.015 -2.076 1.049
H 2.445 0.072 -2.757
H 3.055 1.591 -2.080
H 1.646 1.615 -3.178
H 1.120 -0.178 1.771
H -1.010 -0.118 -0.505
H -1.253 -0.756 2.535
H -3.388 -0.653 0.268
H -3.680 -1.168 2.010

18
COC(=O)[C@H]1O[C@@H]1[C@H]1CO1 conformer 3, 1.18 kJ/mol
C 1.648 1.046 2.840
O 0.685 0.346 2.042
C 0.232 1.042 0.991
O 0.571 2.161 0.715
C -0.727 0.214 0.194
O -1.734 0.951 -0.493
C -0.701 0.355 -1.264
C -1.091 -0.782 -2.140
C -0.362 -2.049 -2.076
O -1.659 -1.913 -1.491
H 1.914 0.364 3.639
H 2.518 1.299 2.241
H 1.211 1.957 3.239
H -1.052 -0.720 0.629
H -0.005 1.073 -1.687
H -1.579 -0.510 -3.068
H -0.317 -2.684 -2.950
H 0.448 -2.149 -1.364

**Nc1cc(Cl)cc(C2CC2)c1**

| conformer | shape | energy above the lowest (kJ/mol) |
| --- | --- | --- |
| 1 | H12-N1-C2-C3 156°; C6-C7-C8-C9 141° | 0.00 |
| 2 | H12-N1-C2-C3 26°; C6-C7-C8-C9 -126° | 4.03 |